# Calculated bonds broken and formed (isolated molecules, 298.15 K, bond dissociation enthalpies in kJ/mol, ±2 kJ/mol)

COc1cnc(S)nc1 + [H][H] (hydrogen) -> C (methane) + Oc1cnc(S)nc1
Broken: C-O in COc1cnc(S)nc1 266, H-H in [H][H] (hydrogen) 435
Formed: C-H in C (methane) 438, O-H in Oc1cnc(S)nc1 359
ΔH = 701 - 797 = -96 kJ/mol

COc1ncc(O)cn1 + N (ammonia) -> Nc1ncc(O)cn1 + CO (methanol)
Broken: C-O in COc1ncc(O)cn1 446, N-H in N (ammonia) 449
Formed: C-N in Nc1ncc(O)cn1 460, O-H in CO (methanol) 438
ΔH = 895 - 898 = -3 kJ/mol

CSc1ncc(F)cn1 + ClCl (chlorine) -> Cl (hydrogen chloride) + CSc1ncc(F)c(Cl)n1
Broken: H-C in CSc1ncc(F)cn1 449, Cl-Cl in ClCl (chlorine) 242
Formed: H-Cl in Cl (hydrogen chloride) 431, C-Cl in CSc1ncc(F)c(Cl)n1 381
ΔH = 691 - 812 = -121 kJ/mol